Electron affinities of radicals (calculated, gas phase, 298.15 K, from a machine-learned potential, ±2 kJ/mol)

radical,anion,electron affinity (kJ/mol)
CCC=N[CH]C(N)=O,CCC=N[CH-]C(N)=O,154
CCC=NC[CH]C(C)=O,CCC=NC[CH-]C(C)=O,188
[CH2]C(=O)CCN=CCC,[CH2-]C(=O)CCN=CCC,193
CCC=NCC([NH])=O,CCC=NCC([NH-])=O,286